## Deprotonation enthalpies of COC(C)CCC(C)=O, computed (isolated molecules, 298.15 K, from a machine-learned potential, ±0.5 kcal/mol)

ion formed: atom | deprotonation enthalpy (kcal/mol)
COC(C)C[CH-]C(C)=O: C | 362.9
[CH2-]C(=O)CCC(C)OC: C | 364.5